Geometry (computed, gas phase, Å, at the energy minimum):

19
C4H8N2O5
N 1.69 1.83 -0.35
O 0.47 1.36 -2.81
O 0.98 -0.25 1.43
N -1.13 -2.49 1.02
H 1.24 1.88 -2.57
H -2.53 -1.18 1.84
H 1.70 2.57 0.34
H 2.39 1.15 -0.07
O -1.42 -3.46 1.69
H 1.02 -0.35 -1.77
O -0.60 -2.49 -0.08
C 0.14 0.22 0.71
C 0.28 0.45 -1.75
C -1.46 -1.16 1.66
H -0.71 0.01 -1.86
H -0.39 1.96 -0.39
O -1.18 -0.11 0.79
C 0.39 1.20 -0.41
H -0.88 -1.13 2.57

Structure: N[C@@H](CO)C(=O)OC[N+](=O)[O-]

26
C10H12BrNO2
H -1.86 0.03 -1.20
H 3.05 -1.15 -1.24
H 0.88 3.97 2.19
C 0.92 3.34 1.32
C -0.57 1.81 0.35
C 1.47 -2.48 -1.83
C 2.03 -1.46 -1.07
N -2.43 0.37 -0.43
H -1.64 -1.20 1.58
C 1.28 -0.84 -0.07
Br 2.72 2.61 1.25
H -0.28 -3.68 -2.17
C -0.86 -0.53 1.22
O -0.28 2.19 -0.75
C -0.03 -1.23 0.17
H 1.73 -0.06 0.52
O -0.03 2.33 1.49
H -0.23 -0.24 2.06
H 2.05 -2.97 -2.60
H 0.77 3.87 0.39
H -2.91 1.19 -0.77
C -0.59 -2.26 -0.59
H -1.61 -2.57 -0.41
C -1.58 0.72 0.68
C 0.16 -2.88 -1.59
H -2.19 1.11 1.49

Structure: N[C@@H](Cc1ccccc1)C(=O)OCBr

29
C11H13NO4
H 1.68 1.66 -3.11
H 1.04 -0.38 -1.89
H 2.74 1.23 1.69
H 0.33 0.09 2.30
H -2.35 -1.37 -1.97
O -1.22 -1.06 -0.33
C 2.56 2.61 -1.40
C -1.00 -0.21 0.71
C 1.84 0.28 -0.01
O -4.73 -0.79 -0.94
H 3.38 3.28 0.47
H 1.24 -1.77 0.07
H -0.47 -2.63 1.64
H 2.19 -1.25 1.45
O -1.68 0.75 0.92
H -1.02 -1.75 2.87
C 1.42 -0.94 0.75
C 1.55 0.42 -1.37
C -3.62 -1.16 -0.28
C 0.15 -0.70 1.57
H 2.84 3.50 -1.94
N -0.21 -1.91 2.30
C 2.86 2.48 -0.05
O -3.63 -1.73 0.77
H -2.45 0.29 -1.32
C 1.91 1.57 -2.06
H -5.48 -1.08 -0.41
C -2.39 -0.77 -1.06
C 2.50 1.33 0.64

Structure: N[C@@H](Cc1ccccc1)C(=O)OCC(=O)O